# Conformers of c1cnc(OC[C@@H]2CCC[C@@H]3CCCC[C@H]32)cn1 (calculated, gas phase, atoms numbered as in the SMILES, hydrogens last, from a machine-learned potential, ±0.1 kcal/mol)

conformer	shape	energy above the lowest (kcal/mol)
1	N3-C4-O5-C6 1°; C4-O5-C6-C7 -179°; O5-C6-C7-C8 -66°	0.00
2	N3-C4-O5-C6 0°; C4-O5-C6-C7 -179°; O5-C6-C7-C8 67°	0.40
3	N3-C4-O5-C6 2°; C4-O5-C6-C7 180°; O5-C6-C7-C8 62°	0.58
4	N3-C4-O5-C6 3°; C4-O5-C6-C7 81°; O5-C6-C7-C8 176°	0.84
5	N3-C4-O5-C6 3°; C4-O5-C6-C7 104°; O5-C6-C7-C8 58°	0.93